Reaction energies, computed (gas phase, 298.15 K, ±2 kJ/mol)

reaction: type | ΔH (kJ/mol) | Gibbs energy of reaction (kJ/mol) | log10 K
CN(C)C1CCC1N + chlorine (ClCl) ⇌ CN(CCl)C1CCC1N + hydrogen chloride (Cl): chlorination of a saturated carbon | -145 | -143 | 25.1
CN(C)C1CCC1N + hydrogen ([H][H]) ⇌ CCC(N)CN(C)C: opening of the four-membered ring with hydrogen | -131 | -100 | 17.5
CN(C)C1CCC1N + chlorine (ClCl) ⇌ CN(C)C1CCC1(N)Cl + hydrogen chloride (Cl): chlorination of a saturated carbon | -142 | -138 | 24.2
CN(C)C1CCC1N + hydrogen ([H][H]) ⇌ CC(N)C(C)N(C)C: opening of the four-membered ring with hydrogen | -132 | -99 | 17.3